# Conformers, computed (isolated molecules, atoms numbered as in the SMILES, hydrogens last, machine-learned potential, ±0.004 eV)

## C1CC[C@]23CNCC[C@@H]2CCNC[C@@H]3C1

conformer: shape, relative energy (eV)
1: C5 on C4 axial; C9 on C4 equatorial; C13 on C14 axial; C3 on C4 axial; C14 on C4 equatorial; C10 on C9 equatorial, 0.000
2: C5 on C4 axial; C9 on C4 equatorial; C13 on C14 axial; C3 on C4 axial; C14 on C4 equatorial; C10 on C9 equatorial, 0.047
3: differs in other angles, 0.106
4: differs in other angles, 0.207
5: differs in other angles, 0.273

## NC[C@]1(Cc2ncn[nH]2)N[C@H](F)[C@@H](OC(F)(F)F)O1

1: H20-N1-C2-C3 69°; N1-C2-C3-C4 62°; C2-C3-C4-C5 -177°; C3-C4-C5-N6 72°; C11-C13-O14-C15 -165°; hydrogen bond N10-H···N6 2.14 Å, 0.000
2: H20-N1-C2-C3 62°; N1-C2-C3-C4 -179°; C2-C3-C4-C5 -175°; C3-C4-C5-N6 71°; C11-C13-O14-C15 -167°; hydrogen bond N10-H···N6 2.17 Å, 0.029
3: H20-N1-C2-C3 -85°; N1-C2-C3-C4 76°; C2-C3-C4-C5 -68°; C3-C4-C5-N6 102°; C11-C13-O14-C15 -173°, 0.087
4: H20-N1-C2-C3 52°; N1-C2-C3-C4 66°; C2-C3-C4-C5 -179°; C3-C4-C5-N6 72°; C11-C13-O14-C15 -110°; hydrogen bond N10-H···N6 2.16 Å, 0.114
5: H20-N1-C2-C3 -162°; N1-C2-C3-C4 63°; C2-C3-C4-C5 59°; C3-C4-C5-N6 -128°; C11-C13-O14-C15 -166°, 0.126